# Reaction thermochemistry, calculated (isolated molecules, 298.15 K, ±3 kJ/mol)

reaction,type,reaction enthalpy (kJ/mol)
COCOC(=O)CC1CO1 + C (methane) → CC1CO1 (methyloxirane) + COCOC(C)=O,exchange of groups with methane,6.3
COCOC(=O)CC1CO1 + O (water) → COCO + O=C(O)CC1CO1 (carboxymethyloxirane),hydrolysis of the C(=O)-O bond,3.8
COCOC(=O)CC1CO1 + ClCl (chlorine) → COCOC(=O)CC1(Cl)CO1 + Cl (hydrogen chloride),chlorination of a saturated carbon,-131.5
COCOC(=O)CC1CO1 + C (methane) → CCC1CO1 (ethyloxirane) + COCOC=O,exchange of groups with methane,36.9
COCOC(=O)CC=O + O (water) → COCOC(=O)CC(O)O,hydration of the carbonyl group,-45.9
COCOC(=O)CC=O + ClCl (chlorine) → COCOC(=O)C(Cl)C=O + Cl (hydrogen chloride),chlorination of a saturated carbon,-99.2
COCOC(=O)CC=O + CN (methylamine) → CN=CCC(=O)OCOC + O (water),imine formation with methylamine,-24.7
COCOC(=O)CC=O + O (water) → COCO + O=CCC(=O)O,hydrolysis of the C(=O)-O bond,4.9
COCOC(=O)CCO + O (water) → COCO + O=C(O)CCO,hydrolysis of the C(=O)-O bond,4.3
COCOC(=O)CCO → COCOC(=O)CC=O + [H][H] (hydrogen),loss of hydrogen from the alcohol,89.4
COCOC(=O)CCO → C=CC(=O)OCOC + O (water),loss of water,45.7
COCOC(=O)CCO + C (methane) → CCCO (1-propanol) + COCOC=O,exchange of groups with methane,52.1
COCOC(=O)CCc1ccccc1 + ClCl (chlorine) → COCOC(=O)CC(Cl)c1ccccc1 + Cl (hydrogen chloride),chlorination of a saturated carbon,-122.7
COCOC(=O)CCc1ccccc1 + O[N+](=O)[O-] (nitric acid) → COCOC(=O)CCc1ccccc1[N+](=O)[O-] + O (water),nitration of the aromatic ring with nitric acid,-119.1
COCOC(=O)CCc1ccccc1 + O (water) → COCO + O=C(O)CCc1ccccc1,hydrolysis of the C(=O)-O bond,7.1
COCOC(=O)CCc1ccccc1 + C (methane) → CCc1ccccc1 (ethylbenzene) + COCOC(C)=O,exchange of groups with methane,17.1
COCOC(=O)CF + O (water) → COCO + O=C(O)CF,hydrolysis of the C(=O)-O bond,5.6
COCOC(=O)CF + C (methane) → CCF + COCOC=O,exchange of groups with methane,17.8
COCOC(=O)CF + ClCl (chlorine) → COCOC(=O)C(F)Cl + Cl (hydrogen chloride),chlorination of a saturated carbon,-112.9
COCOC(=O)CF + ClCl (chlorine) → COC(Cl)OC(=O)CF + Cl (hydrogen chloride),chlorination of a saturated carbon,-127.9
COCOC(=O)CN(C)C + C (methane) → CCN(C)C + COCOC=O,exchange of groups with methane,34.4
COCOC(=O)CN(C)C + ClCl (chlorine) → CN(C)CC(=O)OCOCCl + Cl (hydrogen chloride),chlorination of a saturated carbon,-128.7
COCOC(=O)CN(C)C + ClCl (chlorine) → COCOC(=O)C(Cl)N(C)C + Cl (hydrogen chloride),chlorination of a saturated carbon,-129.5
COCOC(=O)CN(C)C + C (methane) → CN(C)C (trimethylamine) + COCOC(C)=O,exchange of groups with methane,7.0